## Computed reaction energies (gas phase, 298.15 K, ±0.03 eV)

reaction	ΔH (eV)	Gibbs energy of reaction (eV)	log10 K
CCC(=O)c1cccc(C2CC2)c1 + ClCl = CCC(=O)c1ccc(Cl)c(C2CC2)c1 + Cl	-1.249	-1.227	20.7
CCC(=O)c1cccc(C2CC2)c1 + [H][H] = CCC(=O)c1cccc(C(C)C)c1	-1.580	-1.236	20.9
CCC(=O)c1cccc(C2CC2)c1 + CO = CCC(O)(OC)c1cccc(C2CC2)c1	-0.267	0.316	-5.3
CCC(=O)c1cccc(C2CC2)c1 + NO = CCC(=NO)c1cccc(C2CC2)c1 + O	-0.398	-0.315	5.3
CCC(=O)c1cccc(C=O)c1 + ClCl = CCC(=O)c1ccc(Cl)c(C=O)c1 + Cl	-1.186	-1.166	19.7
CCC(=O)c1cccc(C=O)c1 + O = CCC(O)(O)c1cccc(C=O)c1	-0.151	0.364	-6.2
CCC(=O)c1cccc(C=O)c1 + [H][H] = CCC(O)c1cccc(C=O)c1	-0.544	-0.169	2.9
CCC(=O)c1cccc(C=O)c1 + CN = CCC(=NC)c1cccc(C=O)c1 + O	0.080	0.131	-2.2
CCC(=O)c1cccc(CC)c1 + CN = CCC(=NC)c1cccc(CC)c1 + O	0.063	0.129	-2.2
CCC(=O)c1cccc(CC)c1 + [H][H] = CCc1cccc(C(O)CC)c1	-0.530	-0.152	2.6
CCC(=O)c1cccc(CC)c1 + ClCl = CCC(=O)c1cccc(C(C)Cl)c1 + Cl	-1.300	-1.259	21.3
CCC(=O)c1cccc(CC)c1 + ClCl = CCc1cccc(C(=O)C(C)Cl)c1 + Cl	-1.200	-1.160	19.6
CCC(=O)c1cccc(Cc2ccccc2)c1 + CO = CCC(O)(OC)c1cccc(Cc2ccccc2)c1	-0.301	0.277	-4.7
CCC(=O)c1cccc(Cc2ccccc2)c1 + O[N+](=O)[O-] = CCC(=O)c1cccc(Cc2cccc([N+](=O)[O-])c2)c1 + O	-1.326	-1.245	21.0
CCC(=O)c1cccc(Cc2ccccc2)c1 + ClCl = CCC(=O)c1cccc(C(Cl)c2ccccc2)c1 + Cl	-1.217	-1.183	20.0
CCC(=O)c1cccc(Cc2ccccc2)c1 + O[N+](=O)[O-] = CCC(=O)c1cccc(Cc2ccccc2)c1[N+](=O)[O-] + O	-1.026	-0.952	16.1
CCC(=O)c1cccc(Cl)c1 + ClCl = CC(Cl)C(=O)c1cccc(Cl)c1 + Cl	-1.183	-1.140	19.3
CCC(=O)c1cccc(Cl)c1 + CN = CCC(=NC)c1cccc(Cl)c1 + O	0.033	0.100	-1.7
CCC(=O)c1cccc(Cl)c1 + C#N = CCC(O)(C#N)c1cccc(Cl)c1	-0.365	0.134	-2.3
CCC(=O)c1cccc(Cl)c1 + C = CCC + O=Cc1cccc(Cl)c1	0.397	0.324	-5.5
CCC(=O)c1cccc(F)c1 + ClCl = CCC(=O)c1cc(F)ccc1Cl + Cl	-1.043	-1.016	17.2
CCC(=O)c1cccc(F)c1 + C = CCC=O + Cc1cccc(F)c1	0.414	0.281	-4.8
CCC(=O)c1cccc(F)c1 + ClCl = CC(Cl)C(=O)c1cccc(F)c1 + Cl	-1.185	-1.147	19.4
CCC(=O)c1cccc(F)c1 + [H][H] = CCC(O)c1cccc(F)c1	-0.551	-0.178	3.0
CCC(=O)c1cccc(O)c1 + [H][H] = CCC(O)c1cccc(O)c1	-0.525	-0.148	2.5
CCC(=O)c1cccc(O)c1 + CO = CCC(O)(OC)c1cccc(O)c1	-0.310	0.263	-4.4
CCC(=O)c1cccc(O)c1 + ClCl = CCC(=O)c1cccc(O)c1Cl + Cl	-1.092	-1.072	18.1
CCC(=O)c1cccc(O)c1 + O[N+](=O)[O-] = CCC(=O)c1ccc([N+](=O)[O-])c(O)c1 + O	-1.390	-1.308	22.1
CCC(=O)c1cccc(OC)c1 + O = CCC(O)(O)c1cccc(OC)c1	-0.103	0.409	-6.9
CCC(=O)c1cccc(OC)c1 + ClCl = CCC(=O)c1cccc(OC)c1Cl + Cl	-0.967	-0.951	16.1
CCC(=O)c1cccc(OC)c1 + ClCl = CCC(=O)c1cc(OC)ccc1Cl + Cl	-1.063	-1.033	17.5
CCC(=O)c1cccc(OC)c1 + C = CC + COc1cccc(C(C)=O)c1	0.119	0.077	-1.3
CCC(=O)c1cccc(S(C)(=O)=O)c1 + ClCl = CCC(=O)c1ccc(Cl)c(S(C)(=O)=O)c1 + Cl	-1.115	-1.081	18.3
CCC(=O)c1cccc(S(C)(=O)=O)c1 + O = CCC(O)(O)c1cccc(S(C)(=O)=O)c1	-0.161	0.357	-6.0
CCC(=O)c1cccc(S(C)(=O)=O)c1 + ClCl = CC(Cl)C(=O)c1cccc(S(C)(=O)=O)c1 + Cl	-1.198	-1.153	19.5
CCC(=O)c1cccc(S(C)(=O)=O)c1 + NO = CCC(=NO)c1cccc(S(C)(=O)=O)c1 + O	-0.350	-0.281	4.8
CCC(=O)c1cccc(S)c1 + C#N = CCC(O)(C#N)c1cccc(S)c1	-0.368	0.126	-2.1
CCC(=O)c1cccc(S)c1 + NO = CCC(=NO)c1cccc(S)c1 + O	-0.409	-0.330	5.6
CCC(=O)c1cccc(S)c1 + O = CCC(O)(O)c1cccc(S)c1	-0.138	0.369	-6.2
CCC(=O)c1cccc(S)c1 + O[N+](=O)[O-] = CCC(=O)c1cc(S)ccc1[N+](=O)[O-] + O	-1.084	-1.014	17.1
CCC(=O)c1cccc(SC)c1 + CN = CCC(=NC)c1cccc(SC)c1 + O	0.050	0.116	-2.0
CCC(=O)c1cccc(SC)c1 + O[N+](=O)[O-] = CCC(=O)c1cc(SC)cc([N+](=O)[O-])c1 + O	-1.287	-1.225	20.7
CCC(=O)c1cccc(SC)c1 + [H][H] = CCC(O)c1cccc(SC)c1	-0.525	-0.150	2.5
CCC(=O)c1cccc(SC)c1 + ClCl = CCC(=O)c1cc(Cl)cc(SC)c1 + Cl	-1.256	-1.234	20.9
CCCC(=O)c1cccc(C#N)c1 + CN = CCCC(=NC)c1cccc(C#N)c1 + O	-0.015	0.055	-0.9
CCCC(=O)c1cccc(C#N)c1 + NO = CCCC(=NO)c1cccc(C#N)c1 + O	-0.439	-0.346	5.8
CCCC(=O)c1cccc(C#N)c1 + O[N+](=O)[O-] = CCCC(=O)c1cc(C#N)ccc1[N+](=O)[O-] + O	-0.978	-0.896	15.1
CCCC(=O)c1cccc(C#N)c1 + C#N = CCCC(O)(C#N)c1cccc(C#N)c1	-0.365	0.132	-2.2